Computed bond dissociation enthalpies (isolated molecules, 298.15 K, from a machine-learned potential, ±2 kJ/mol):

CN(C)c1nc2ccc(C3CC3)cc2[nH]1

bond: radicals formed; bond dissociation enthalpy (kJ/mol)
C-H: CN(C)c1nc2[c]cc(C3CC3)cc2[nH]1 + [H]; 477.5
C-H: CN(C)c1nc2ccc(C3CC3)[c]c2[nH]1 + [H]; 472.5
C-C: CN(C)c1nc2cc[c]cc2[nH]1 + [CH]1CC1; 470.1
C-H: CN(C)c1nc2c[c]c(C3CC3)cc2[nH]1 + [H]; 469.8
C-H: CN(C)c1nc2ccc(C3[CH]C3)cc2[nH]1 + [H]; 451.0
C-N: C[N]C + [c]1nc2ccc(C3CC3)cc2[nH]1; 433.7
C-H: CN(C)c1nc2ccc([C]3CC3)cc2[nH]1 + [H]; 404.3
C-H: [CH2]N(C)c1nc2ccc(C3CC3)cc2[nH]1 + [H]; 381.1
N-H: CN(C)C1=Nc2ccc(C3CC3)cc2[N]1 + [H]; 341.2
C-N: [CH3] + C[N]c1nc2ccc(C3CC3)cc2[nH]1; 279.4

CN(C)c1nc2ccc(C=O)cc2[nH]1

C-H: CN(C)c1nc2[c]cc(C=O)cc2[nH]1 + [H]; 480.3
C-H: CN(C)c1nc2ccc(C=O)[c]c2[nH]1 + [H]; 480.0
C-H: CN(C)c1nc2c[c]c(C=O)cc2[nH]1 + [H]; 475.2
C-N: C[N]C + O=Cc1ccc2n[c][nH]c2c1; 442.6
C-C: CN(C)c1nc2cc[c]cc2[nH]1 + [CH]=O; 427.6
C-H: [CH2]N(C)c1nc2ccc(C=O)cc2[nH]1 + [H]; 383.2
C-H: CN(C)c1nc2ccc([C]=O)cc2[nH]1 + [H]; 380.7
N-H: CN(C)C1=Nc2ccc(C=O)cc2[N]1 + [H]; 352.6
C-N: [CH3] + C[N]c1nc2ccc(C=O)cc2[nH]1; 293.7

CN(C)c1nc2ccc(CO)cc2[nH]1

C-H: CN(C)c1nc2[c]cc(CO)cc2[nH]1 + [H]; 478.5
C-H: CN(C)c1nc2ccc(CO)[c]c2[nH]1 + [H]; 476.2
C-H: CN(C)c1nc2c[c]c(CO)cc2[nH]1 + [H]; 472.6
O-H: CN(C)c1nc2ccc(C[O])cc2[nH]1 + [H]; 438.1
C-N: C[N]C + OCc1ccc2n[c][nH]c2c1; 436.1
C-C: CN(C)c1nc2cc[c]cc2[nH]1 + [CH2]O; 418.0
C-H: [CH2]N(C)c1nc2ccc(CO)cc2[nH]1 + [H]; 385.7
N-H: CN(C)C1=Nc2ccc(CO)cc2[N]1 + [H]; 349.4
C-H: CN(C)c1nc2ccc([CH]O)cc2[nH]1 + [H]; 348.9
C-O: [CH2]c1ccc2nc(N(C)C)[nH]c2c1 + [OH]; 339.1
C-N: [CH3] + C[N]c1nc2ccc(CO)cc2[nH]1; 284.8

CN(C)c1nc2ccc(Cl)cc2[nH]1

C-H: CN(C)c1nc2ccc(Cl)[c]c2[nH]1 + [H]; 481.0
C-H: CN(C)c1nc2[c]cc(Cl)cc2[nH]1 + [H]; 479.4
C-H: CN(C)c1nc2c[c]c(Cl)cc2[nH]1 + [H]; 479.3
C-N: C[N]C + Clc1ccc2n[c][nH]c2c1; 437.8
C-Cl: CN(C)c1nc2cc[c]cc2[nH]1 + [Cl]; 407.6
C-H: [CH2]N(C)c1nc2ccc(Cl)cc2[nH]1 + [H]; 382.0
N-H: CN(C)C1=Nc2ccc(Cl)cc2[N]1 + [H]; 345.6
C-N: [CH3] + C[N]c1nc2ccc(Cl)cc2[nH]1; 285.7